Calculated bond dissociation enthalpies of C=CCOC=CCC(=O)O (gas phase, 298.15 K, machine-learned potential, ±2 kJ/mol):

bond	radicals formed	bond dissociation enthalpy (kJ/mol)
C-H	C=CCOC=[C]CC(=O)O + [H]	466.2
C-H	[CH]=CCOC=CCC(=O)O + [H]	464.9
C-H	C=CCO[C]=CCC(=O)O + [H]	459.4
C-O	C=CCOC=CC[C]=O + [OH]	456.0
C-H	C=[C]COC=CCC(=O)O + [H]	455.7
O-H	C=CCOC=CCC([O])=O + [H]	453.9
C-O	C=CC[O] + [CH]=CCC(=O)O	421.7
C-C	[CH]=C + [CH2]OC=CCC(=O)O	410.0
C-C	[CH]=COCC=C + [CH2]C(=O)O	408.0
C-H	C=C[CH]OC=CCC(=O)O + [H]	345.0
C-H	C=CCOC=C[CH]C(=O)O + [H]	331.9
C-C	[CH2]C=COCC=C + O=[C]O	321.1
C-O	[CH2]C=C + [O]C=CCC(=O)O	197.4